# Computed isomers of C11H9NO3 (isolated molecules, 298.15 K, from a machine-learned potential, ±0.2 kcal/mol)

isomer	enthalpy above the lowest of these (kcal/mol)
N#Cc1ccc(C/C(O)=C/C(=O)O)cc1	0.0
N#Cc1ccc(C/C(O)=C\C(=O)O)cc1	7.4